Distorted molecules: calculated forces (kJ/mol/Å, ±0.9) and positions (Å); atoms in the order of the SMILES, hydrogens last

N#CCc1ccc(C(F)(F)F)[nH]1

Energy above the relaxed shape: 91.1 kJ/mol

atom Fx Fy Fz x y z
N1 61.5 116.5 386.6 1.929 0.041 -3.154
C2 -78.2 -176.1 -500.6 2.104 0.351 -2.009
C3 172.1 -181.8 141.9 2.176 0.656 -0.617
C4 -22.1 159.4 33.6 0.979 0.175 0.136
C5 355.2 -10.8 83.0 0.713 0.125 1.492
C6 -152.4 -43.4 44.4 -0.602 -0.190 1.686
C7 -145.3 35.4 -16.9 -1.151 -0.262 0.442
C8 -249.6 -315.2 123.8 -2.517 -0.549 0.010
F9 198.8 21.3 -216.4 -3.352 -0.845 1.160
F10 51.5 120.6 170.8 -2.602 -1.661 -0.871
F11 -15.1 164.6 -59.8 -3.177 0.351 -0.632
N12 18.4 -81.0 -337.5 -0.227 0.086 -0.462
H13 -115.3 47.2 -66.6 3.107 0.158 -0.171
H14 -18.8 148.4 50.3 2.406 1.682 -0.568
H15 -90.1 -0.9 -40.9 1.532 0.207 2.234
H16 9.3 -5.8 36.9 -1.169 -0.354 2.575
H17 20.2 1.3 167.5 -0.359 0.038 -1.507

O/C=C(/O)CC(F)F

Energy above the relaxed shape: 179.0 kJ/mol

atom Fx Fy Fz x y z
O1 35.9 132.7 -466.1 -0.719 -0.656 2.208
C2 223.6 -107.6 140.7 0.397 0.036 1.707
C3 -96.1 8.4 224.2 0.500 0.483 0.437
O4 -68.1 -148.4 -545.0 1.703 1.072 0.095
C5 430.3 -145.3 -109.5 -0.714 0.481 -0.481
C6 -178.4 224.9 -425.3 -0.384 -0.601 -1.506
F7 13.6 79.7 136.9 0.725 -0.391 -2.337
F8 3.3 50.9 83.9 -1.406 -0.614 -2.499
H9 53.6 -29.7 363.5 -0.691 -0.797 3.094
H10 -252.0 15.5 -127.2 1.412 -0.001 2.345
H11 27.3 138.0 458.8 1.748 0.780 -1.026
H12 -189.5 -40.9 115.7 -1.549 0.158 0.023
H13 -44.5 79.5 -61.2 -0.782 1.424 -0.956
H14 40.8 -257.5 210.8 -0.350 -1.605 -1.363

[N-]=[N+]=NC(=O)[C@@H]1C[C@@H](C(=O)O)CO1

Energy above the relaxed shape: 52.8 kJ/mol

atom Fx Fy Fz x y z
N1 21.6 -19.1 12.9 -0.755 4.764 -1.935
N2 -45.5 -13.5 7.2 -0.284 3.908 -1.382
N3 144.4 54.0 -26.6 0.325 2.995 -0.784
C4 -792.7 108.5 -83.5 -0.450 2.021 -0.233
O5 519.4 -37.0 36.3 -1.768 2.092 -0.318
C6 131.3 -78.8 54.5 0.208 0.884 0.376
C7 7.4 -14.8 -3.8 0.585 -0.139 -0.729
C8 0.0 0.8 -1.0 0.008 -1.446 -0.189
C9 3.7 -0.2 0.7 1.022 -2.194 0.641
O10 -1.3 -0.7 0.2 2.146 -1.835 0.874
O11 2.4 -0.9 1.2 0.512 -3.349 1.114
C12 -5.6 2.9 -5.8 -1.133 -0.941 0.694
O13 -3.9 20.8 -10.3 -0.579 0.203 1.326
H14 19.7 -27.2 14.0 1.088 1.280 0.879
H15 0.8 -0.3 1.0 1.659 -0.194 -0.872
H16 -2.4 1.0 1.7 0.110 0.116 -1.674
H17 -0.1 1.3 0.3 -0.355 -2.113 -0.970
H18 -2.4 1.6 -1.8 1.209 -3.759 1.642
H19 1.6 0.4 1.4 -1.440 -1.637 1.468
H20 1.7 1.3 1.5 -1.993 -0.663 0.080

O=C1[C@@H](CF)CC[C@@H]1CF

Energy above the relaxed shape: 14.7 kJ/mol

atom Fx Fy Fz x y z
O1 -1.7 0.4 2.2 0.161 0.330 2.167
C2 10.9 -4.0 -2.9 0.073 0.148 0.980
C3 192.5 -89.9 5.3 -0.080 -1.209 0.300
C4 9.7 -9.0 0.4 -1.039 -2.102 1.044
F5 0.9 2.6 -1.4 -2.316 -1.554 0.986
C6 10.9 -3.9 0.2 -0.446 -0.863 -1.143
C7 0.3 1.9 -2.1 0.260 0.474 -1.399
C8 -2.3 -2.2 1.4 0.097 1.240 -0.086
C9 -2.4 -0.5 2.9 1.131 2.296 0.213
F10 1.4 0.1 -0.1 2.399 1.732 0.138
H11 -219.6 104.3 -6.1 1.010 -1.719 0.341
H12 -0.1 0.9 0.4 -1.091 -3.096 0.600
H13 0.1 -0.2 0.1 -0.759 -2.172 2.093
H14 -1.3 0.7 0.0 -0.148 -1.636 -1.849
H15 -1.4 -0.5 2.2 -1.526 -0.735 -1.217
H16 0.1 -0.8 1.0 -0.151 1.010 -2.253
H17 0.2 -0.3 0.1 1.322 0.306 -1.584
H18 0.9 0.3 -0.4 -0.891 1.713 -0.047
H19 0.7 -0.6 -2.9 1.000 2.680 1.225
H20 0.2 0.4 -0.4 1.092 3.112 -0.507

C[S@@](=O)COS(C)(=O)=O

Energy above the relaxed shape: 885.7 kJ/mol

atom Fx Fy Fz x y z
C1 2806.2 316.0 857.6 -1.705 -1.473 -1.179
S2 -600.8 222.1 120.9 -0.900 0.085 -1.709
O3 132.4 -242.1 -217.0 -1.514 1.209 -0.764
C4 664.8 76.8 -180.5 0.627 -0.164 -1.184
O5 -66.1 -221.1 -345.8 0.759 -0.503 0.238
S6 -501.9 804.4 -255.3 1.593 0.364 1.175
C7 -723.1 -950.5 -1452.6 0.123 1.153 2.067
O8 24.7 -73.0 72.6 2.279 1.319 0.345
O9 400.7 -464.4 443.1 2.164 -0.291 2.191
H10 -2550.3 -422.1 -750.7 -2.419 -1.636 -1.441
H11 -208.7 88.6 -111.6 -1.198 -1.776 -0.178
H12 36.3 70.6 -10.2 -1.188 -2.276 -1.772
H13 -178.2 201.7 296.3 1.251 -0.963 -2.058
H14 -123.5 -364.1 164.7 1.151 1.047 -1.539
H15 656.0 1160.7 972.1 0.506 1.745 2.533
H16 281.0 -39.1 228.9 -0.715 1.538 1.164
H17 -49.6 -164.4 167.5 -0.482 0.392 2.406

C=C(/C=C/c1ccncc1)C(=O)O

Energy above the relaxed shape: 62.1 kJ/mol

atom Fx Fy Fz x y z
C1 18.2 5.5 23.6 0.811 -2.051 2.715
C2 -116.6 -99.6 -93.6 0.935 -0.896 2.035
C3 565.0 852.7 164.2 0.108 -0.798 0.768
C4 -102.8 -278.2 64.6 0.194 0.377 -0.009
C5 9.5 24.2 -5.0 -0.591 0.501 -1.239
C6 -4.4 -2.8 -4.8 -0.497 1.678 -1.983
C7 -0.4 2.1 -0.5 -1.234 1.815 -3.153
N8 1.9 2.7 -1.6 -2.051 0.874 -3.630
C9 -1.9 -4.6 3.1 -2.138 -0.254 -2.916
C10 -0.8 2.4 -2.5 -1.444 -0.487 -1.739
C11 -15.2 6.9 -26.1 1.844 0.161 2.561
O12 3.3 5.7 0.4 2.047 1.233 2.049
O13 -5.3 -4.6 -4.1 2.451 -0.196 3.713
H14 0.4 -5.5 3.4 1.349 -2.228 3.631
H15 0.0 -1.6 1.9 0.158 -2.829 2.347
H16 -352.9 -478.6 -145.0 -0.443 -1.543 0.540
H17 3.5 -26.8 25.8 0.815 1.223 0.246
H18 0.7 1.1 -0.3 0.146 2.481 -1.650
H19 -0.5 -0.2 -0.3 -1.165 2.725 -3.734
H20 1.4 1.1 0.5 -2.803 -1.012 -3.310
H21 -1.4 -1.2 -1.6 -1.577 -1.430 -1.228
H22 -1.6 -0.7 -2.0 3.006 0.556 3.955